## Bonds broken and formed (computed, isolated molecules, 298.15 K, bond dissociation enthalpies in kJ/mol, from a machine-learned potential, ±2 kJ/mol)

ON=Cc1cccnn1 + Cl -> Clc1cccnn1 + C=NO; broken C-C in ON=Cc1cccnn1 457.3, Cl-H in Cl 431.1; formed C-Cl in Clc1cccnn1 387.6, C-H in C=NO 440.4; ΔH 888.4 - 828.0 = 60.4 kJ/mol

ON=Cc1ccoc1 + CCl -> Cc1cocc1C=NO + Cl; broken C-H in ON=Cc1ccoc1 503.6, C-Cl in CCl 349.7; formed C-C in Cc1cocc1C=NO 465.4, H-Cl in Cl 431.1; ΔH 853.3 - 896.5 = -43.2 kJ/mol